Electron affinities of radicals, calculated (isolated molecules, 298.15 K, from a machine-learned potential, ±0.5 kcal/mol)

radical: anion; electron affinity (kcal/mol)
CP(CC(C)(C)C)C1CCC[N]1: CP(CC(C)(C)C)C1CCC[N-]1; 23.0